## Deprotonation enthalpies, calculated (isolated molecules, 298.15 K, machine-learned potential, ±1.9 kJ/mol)

### CN(C)CC=NCN

{"ion_formed": "CN(C)CC=NC[NH-]", "atom": "N", "deprotonation_enthalpy_kj_per_mol": 1631.5}

### CN(C)CC=NCO

{"ion_formed": "CN(C)CC=NC[O-]", "atom": "O", "deprotonation_enthalpy_kj_per_mol": 1529.4}

### CN(C)CC=NCS

{"ion_formed": "CN(C)CC=NC[S-]", "atom": "S", "deprotonation_enthalpy_kj_per_mol": 1460.8}